Conformers of CC(=O)[C@H]1CN(Cl)CCO1 (computed, isolated molecules, atoms numbered as in the SMILES, hydrogens last, ±0.004 eV):

{"conformer": "1", "shape": "C1-C2-C4-C5 -136°; C2 on C4 equatorial; Cl7 on N6 equatorial", "relative_energy_ev": 0.000}
{"conformer": "2", "shape": "C1-C2-C4-C5 -131°; C2 on C4 equatorial; Cl7 on N6 axial", "relative_energy_ev": 0.065}
{"conformer": "3", "shape": "C1-C2-C4-C5 82°; C2 on C4 equatorial; Cl7 on N6 equatorial", "relative_energy_ev": 0.144}
{"conformer": "4", "shape": "C1-C2-C4-C5 84°; C2 on C4 equatorial; Cl7 on N6 axial", "relative_energy_ev": 0.194}